Tautomers, computed (gas phase, 298.15 K, from a machine-learned potential, ±0.6 kcal/mol)

| tautomer A | tautomer B | ΔH (A to B) (kcal/mol) | ΔG (A to B) (kcal/mol) |
| --- | --- | --- | --- |
| NC(=O)CC=CCc1ccccc1 | NC(O)=CC=CCc1ccccc1 | 19.0 | 18.9 |
| NC(=O)CC=CCc1ccccc1 | N=C(O)CC=CCc1ccccc1 | 11.4 | 11.7 |